**Computed proton affinities (isolated molecules, 298.15 K, from a machine-learned potential, ±0.5 kcal/mol)**

CC(C)CNc1cccc(C(N)=O)c1:

| ion formed | atom | proton affinity (kcal/mol) |
| --- | --- | --- |
| CC(C)C[NH2+]c1cccc(C(N)=O)c1 | N | 221.0 |
| CC(C)CNc1cccc(C(N)=[OH+])c1 | O | 219.1 |

COc1ccc(CC(N)=S)cc1:

| ion formed | atom | proton affinity (kcal/mol) |
| --- | --- | --- |
| COc1ccc(CC(N)=[SH+])cc1 | S | 219.0 |
| C[OH+]c1ccc(CC(N)=S)cc1 | O | 188.9 |

N#CCC#CCC1CC1:

| ion formed | atom | proton affinity (kcal/mol) |
| --- | --- | --- |
| [NH+]#CCC#CCC1CC1 | N | 188.9 |

Cn1ncnc1N:

| ion formed | atom | proton affinity (kcal/mol) |
| --- | --- | --- |
| Cn1ncnc1[NH3+] | N | 193.5 |

OB(O)n1nnnc1Cl:

| ion formed | atom | proton affinity (kcal/mol) |
| --- | --- | --- |
| OB(O)n1nn[nH+]c1Cl | N | 208.8 |
| OB(O)n1n[nH+]nc1Cl | N | 207.5 |
| OB(O)n1[nH+]nnc1Cl | N | 198.7 |
| OB([OH2+])n1nnnc1Cl | O | 172.3 |

CC(=O)Nc1nnn[nH]1:

| ion formed | atom | proton affinity (kcal/mol) |
| --- | --- | --- |
| CC(=O)Nc1n[nH+]n[nH]1 | N | 209.7 |
| CC(=O)Nc1[nH]nn[nH+]1 | N | 208.5 |
| CC(=O)Nc1nn[nH+][nH]1 | N | 198.4 |
| CC(=[OH+])Nc1nnn[nH]1 | O | 188.3 |

Cc1cccc(NCC(C)(C)C)c1:

| ion formed | atom | proton affinity (kcal/mol) |
| --- | --- | --- |
| Cc1cccc([NH2+]CC(C)(C)C)c1 | N | 226.0 |

COC(=O)C1CN(C#N)CCO1:

| ion formed | atom | proton affinity (kcal/mol) |
| --- | --- | --- |
| COC(=O)C1CN(C#[NH+])CCO1 | N | 208.8 |
| COC(=[OH+])C1CN(C#N)CCO1 | O | 199.1 |
| COC(=O)C1CN(C#N)CC[OH+]1 | O | 189.8 |
| C[OH+]C(=O)C1CN(C#N)CCO1 | O | 179.0 |

ClC1CC2CCOCC12:

| ion formed | atom | proton affinity (kcal/mol) |
| --- | --- | --- |
| ClC1CC2CC[OH+]CC12 | O | 200.8 |

CNC(=O)C(N)CCl:

| ion formed | atom | proton affinity (kcal/mol) |
| --- | --- | --- |
| CNC(=O)C([NH3+])CCl | N | 218.2 |
| CNC(=[OH+])C(N)CCl | O | 217.5 |

CCc1ccc(OC)c(N)c1:

| ion formed | atom | proton affinity (kcal/mol) |
| --- | --- | --- |
| CCc1ccc(OC)c([NH3+])c1 | N | 218.7 |

CCc1cccc(NC(=O)CCN)c1:

| ion formed | atom | proton affinity (kcal/mol) |
| --- | --- | --- |
| CCc1cccc(NC(=O)CC[NH3+])c1 | N | 229.5 |
| CCc1cccc(NC(=[OH+])CCN)c1 | O | 228.4 |